# Bond lengths and angles (computed, isolated molecules, atoms numbered as in the SMILES, hydrogens last)

## C[S@@](=O)/N=C\C=C\Cl

bond	length (Å)
C1-S2	1.793
S2=O3	1.474
S2-N4	1.685
N4=C5	1.282
C5-C6	1.458
C6=C7	1.337
C7-Cl8	1.712

angle	value (degrees)
C1-S2-O3	105.6
C1-S2-N4	93.2
O3-S2-N4	114.8
S2-N4-C5	123.6
N4-C5-C6	130.2
C5-C6-C7	117.4
C6-C7-Cl8	123.1

## N#Cc1ccc(NC(N)=S)cc1

bond	length (Å)
N1#C2	1.158
C2-C3	1.433
C3:C4	1.397
C4:C5	1.384
C5:C6	1.398
C6-N7	1.403
N7-C8	1.366
C8-N9	1.355
C8=S10	1.656
C6:C11	1.397
C11:C12	1.386
C12:C3	1.395

angle	value (degrees)
N1-C2-C3	179.9
C2-C3-C4	120.1
C2-C3-C12	120.1
C4-C3-C12	119.8
C3-C4-C5	119.9
C4-C5-C6	120.4
C5-C6-N7	118.2
C5-C6-C11	119.6
N7-C6-C11	122.2
C6-N7-C8	129.5
N7-C8-N9	116.7
N7-C8-S10	120.6
N9-C8-S10	122.7
C6-C11-C12	119.9

## C#Cc1nc(F)c(C(=O)O)c(F)n1

bond	length (Å)
C1#C2	1.204
C2-C3	1.432
C3:N4	1.336
N4:C5	1.311
C5-F6	1.315
C5:C7	1.393
C7-C8	1.488
C8=O9	1.200
C8-O10	1.341
C7:C11	1.394
C11-F12	1.313
C11:N13	1.310
N13:C3	1.337

angle	value (degrees)
C1-C2-C3	179.9
C2-C3-N4	116.9
C2-C3-N13	116.9
N4-C3-N13	126.2
C3-N4-C5	115.6
N4-C5-F6	115.8
N4-C5-C7	125.0
F6-C5-C7	119.2
C5-C7-C8	125.2
C5-C7-C11	112.8
C8-C7-C11	122.0
C7-C8-O9	124.0
C7-C8-O10	111.9
O9-C8-O10	124.1

## CO/C(CN)=N/CC#N

bond	length (Å)
C1-O2	1.428
O2-C3	1.341
C3-C4	1.511
C4-N5	1.457
C3=N6	1.273
N6-C7	1.455
C7-C8	1.470
C8#N9	1.156

angle	value (degrees)
C1-O2-C3	116.1
O2-C3-C4	109.9
O2-C3-N6	119.9
C4-C3-N6	130.2
C3-C4-N5	113.7
C3-N6-C7	118.1
N6-C7-C8	112.1
C7-C8-N9	177.0

## CO/C(CN)=N\CC#N

bond	length (Å)
C1-O2	1.426
O2-C3	1.351
C3-C4	1.512
C4-N5	1.445
C3=N6	1.270
N6-C7	1.458
C7-C8	1.470
C8#N9	1.156

angle	value (degrees)
C1-O2-C3	119.7
O2-C3-C4	119.1
O2-C3-N6	120.5
C4-C3-N6	120.4
C3-C4-N5	115.3
C3-N6-C7	116.2
N6-C7-C8	112.2
C7-C8-N9	179.1

## O=C(OCO)OC[C@@H]1CO1

bond	length (Å)
O1=C2	1.209
C2-O3	1.328
O3-C4	1.442
C4-O5	1.377
C2-O6	1.329
O6-C7	1.437
C7-C8	1.499
C8-C9	1.460
C9-O10	1.434
O10-C8	1.425

angle	value (degrees)
O1-C2-O3	125.3
O1-C2-O6	126.1
O3-C2-O6	108.6
C2-O3-C4	113.1
O3-C4-O5	112.5
C2-O6-C7	115.3
O6-C7-C8	110.6
C7-C8-C9	120.7
C7-C8-O10	113.8
C9-C8-O10	59.6
C8-C9-O10	59.0
C9-O10-C8	61.4